Conformers, calculated (isolated molecules, atoms numbered as in the SMILES, hydrogens last, machine-learned potential, ±0.004 eV)

O=[N+]([O-])CCCCC1CC1:

| conformer | shape | ΔE (eV) |
| --- | --- | --- |
| 1 | O1-N2-C4-C5 -109°; N2-C4-C5-C6 56°; C4-C5-C6-C7 60°; C5-C6-C7-C8 179°; C6-C7-C8-C9 153° | 0.000 |
| 2 | O1-N2-C4-C5 110°; N2-C4-C5-C6 -57°; C4-C5-C6-C7 -61°; C5-C6-C7-C8 -175°; C6-C7-C8-C9 152° | 0.016 |
| 3 | O1-N2-C4-C5 120°; N2-C4-C5-C6 -61°; C4-C5-C6-C7 179°; C5-C6-C7-C8 62°; C6-C7-C8-C9 -93° | 0.017 |
| 4 | O1-N2-C4-C5 112°; N2-C4-C5-C6 -58°; C4-C5-C6-C7 -63°; C5-C6-C7-C8 -61°; C6-C7-C8-C9 165° | 0.022 |
| 5 | O1-N2-C4-C5 113°; N2-C4-C5-C6 -58°; C4-C5-C6-C7 -58°; C5-C6-C7-C8 -57°; C6-C7-C8-C9 -79° | 0.024 |

O=[N+]([O-])CCCCCc1ccccc1:

| conformer | shape | ΔE (eV) |
| --- | --- | --- |
| 1 | O1-N2-C4-C5 -62°; N2-C4-C5-C6 -65°; C4-C5-C6-C7 178°; C5-C6-C7-C8 -67°; C6-C7-C8-C9 -60° | 0.000 |
| 2 | O1-N2-C4-C5 68°; N2-C4-C5-C6 58°; C4-C5-C6-C7 60°; C5-C6-C7-C8 175°; C6-C7-C8-C9 -64° | 0.014 |
| 3 | O1-N2-C4-C5 111°; N2-C4-C5-C6 -57°; C4-C5-C6-C7 -61°; C5-C6-C7-C8 -178°; C6-C7-C8-C9 -180° | 0.016 |
| 4 | O1-N2-C4-C5 60°; N2-C4-C5-C6 60°; C4-C5-C6-C7 178°; C5-C6-C7-C8 179°; C6-C7-C8-C9 -180° | 0.017 |
| 5 | O1-N2-C4-C5 67°; N2-C4-C5-C6 56°; C4-C5-C6-C7 58°; C5-C6-C7-C8 176°; C6-C7-C8-C9 59° | 0.020 |